# Conformers (computed, isolated molecules, atoms numbered as in the SMILES, hydrogens last, machine-learned potential, ±0.4 kJ/mol)

## O=[N+]([O-])c1ccc(COCOCS)cc1

| conformer | shape | energy above the lowest (kJ/mol) |
| --- | --- | --- |
| 1 | O1-N2-C4-C5 -179°; C6-C7-C8-O9 55°; C7-C8-O9-C10 68°; C8-O9-C10-O11 64°; O9-C10-O11-C12 65° | 0.0 |
| 2 | O1-N2-C4-C5 2°; C6-C7-C8-O9 -113°; C7-C8-O9-C10 93°; C8-O9-C10-O11 -63°; O9-C10-O11-C12 -66° | 1.0 |
| 3 | O1-N2-C4-C5 0°; C6-C7-C8-O9 51°; C7-C8-O9-C10 68°; C8-O9-C10-O11 65°; O9-C10-O11-C12 70° | 3.1 |
| 4 | O1-N2-C4-C5 1°; C6-C7-C8-O9 129°; C7-C8-O9-C10 -90°; C8-O9-C10-O11 63°; O9-C10-O11-C12 72° | 5.8 |
| 5 | O1-N2-C4-C5 178°; C6-C7-C8-O9 -106°; C7-C8-O9-C10 98°; C8-O9-C10-O11 -62°; O9-C10-O11-C12 -67° | 7.1 |

## CN(C)[C@H]1Cc2cnncc2N1

| conformer | shape | energy above the lowest (kJ/mol) |
| --- | --- | --- |
| 1 | C1-N2-C4-C5 -61° | 0.0 |
| 2 | C1-N2-C4-C5 -67° | 5.0 |
| 3 | C1-N2-C4-C5 175° | 19.9 |

## FC(F)(F)O[C@H]1C=CCC[C@H]1Oc1ccccc1

| conformer | shape | energy above the lowest (kJ/mol) |
| --- | --- | --- |
| 1 | F1-C2-O5-C6 -59°; C2-O5-C6-C7 108°; C10-C11-O12-C13 -162°; C11-O12-C13-C14 -175° | 0.0 |
| 2 | F1-C2-O5-C6 -58°; C2-O5-C6-C7 106°; C10-C11-O12-C13 -80°; C11-O12-C13-C14 0° | 1.0 |
| 3 | F1-C2-O5-C6 -63°; C2-O5-C6-C7 138°; C10-C11-O12-C13 -78°; C11-O12-C13-C14 177° | 3.1 |
| 4 | F1-C2-O5-C6 -63°; C2-O5-C6-C7 139°; C10-C11-O12-C13 -75°; C11-O12-C13-C14 172° | 3.2 |
| 5 | F1-C2-O5-C6 61°; C2-O5-C6-C7 149°; C10-C11-O12-C13 -80°; C11-O12-C13-C14 -57° | 7.6 |

## C[C@H](CC(F)(F)F)OC(=O)Cc1cccs1

| conformer | shape | energy above the lowest (kJ/mol) |
| --- | --- | --- |
| 1 | C1-C2-C3-C4 170°; C2-C3-C4-F5 -175°; C1-C2-O8-C9 -81°; C2-O8-C9-O10 -4°; O8-C9-C11-C12 -76° | 0.0 |
| 2 | C1-C2-C3-C4 166°; C2-C3-C4-F5 -60°; C1-C2-O8-C9 -82°; C2-O8-C9-O10 -4°; O8-C9-C11-C12 -75° | 0.4 |
| 3 | C1-C2-C3-C4 169°; C2-C3-C4-F5 -56°; C1-C2-O8-C9 -81°; C2-O8-C9-O10 -1°; O8-C9-C11-C12 -62° | 0.7 |
| 4 | C1-C2-C3-C4 63°; C2-C3-C4-F5 168°; C1-C2-O8-C9 -159°; C2-O8-C9-O10 5°; O8-C9-C11-C12 74° | 1.1 |
| 5 | C1-C2-C3-C4 165°; C2-C3-C4-F5 62°; C1-C2-O8-C9 -87°; C2-O8-C9-O10 4°; O8-C9-C11-C12 65° | 1.3 |

## C[S@](=O)[C@H]1C=C(c2ccc([N+](=O)[O-])cc2)C1

| conformer | shape | energy above the lowest (kJ/mol) |
| --- | --- | --- |
| 1 | C1-S2-C4-C5 67°; C5-C6-C7-C8 0°; C9-C10-N11-O12 180° | 0.0 |
| 2 | C1-S2-C4-C5 -177°; C5-C6-C7-C8 -177°; C9-C10-N11-O12 1° | 0.7 |
| 3 | C1-S2-C4-C5 -41°; C5-C6-C7-C8 -179°; C9-C10-N11-O12 0° | 3.9 |

## C[S@](=O)[C@@H]1C=C(c2ccc([N+](=O)[O-])cc2)C1

| conformer | shape | energy above the lowest (kJ/mol) |
| --- | --- | --- |
| 1 | C1-S2-C4-C5 172°; C5-C6-C7-C8 1°; C9-C10-N11-O12 180° | 0.0 |
| 2 | C1-S2-C4-C5 -74°; C5-C6-C7-C8 177°; C9-C10-N11-O12 179° | 1.7 |
| 3 | C1-S2-C4-C5 42°; C5-C6-C7-C8 178°; C9-C10-N11-O12 -180° | 5.0 |